# Computed conformers (isolated molecules, atoms numbered as in the SMILES, hydrogens last, ±0.004 eV)

## CC(=O)O[C@H]1CCC[C@H](F)C1

conformer	shape	ΔE (eV)
1	C1-C2-O4-C5 -179°; C2-O4-C5-C6 82°; O4 on C5 equatorial; F10 on C9 axial	0.000
2	C1-C2-O4-C5 180°; C2-O4-C5-C6 -64°; O4 on C5 equatorial; F10 on C9 axial	0.089
3	C1-C2-O4-C5 -180°; C2-O4-C5-C6 163°	0.234
4	C1-C2-O4-C5 -180°; C2-O4-C5-C6 80°	0.235
5	C1-C2-O4-C5 -180°; C2-O4-C5-C6 76°	0.260

## CC(=O)O[C@H]1CCC[C@@H](OO)C1

conformer	shape	ΔE (eV)
1	C1-C2-O4-C5 180°; C2-O4-C5-C6 157°; C8-C9-O10-O11 -65°; C9-O10-O11-H24 -118°; O4 on C5 equatorial; O10 on C9 equatorial	0.000
2	C1-C2-O4-C5 179°; C2-O4-C5-C6 82°; C8-C9-O10-O11 -65°; C9-O10-O11-H24 -117°; O4 on C5 equatorial; O10 on C9 equatorial	0.004
3	C1-C2-O4-C5 178°; C2-O4-C5-C6 155°; C8-C9-O10-O11 -175°; C9-O10-O11-H24 115°; O4 on C5 equatorial; O10 on C9 equatorial	0.011
4	C1-C2-O4-C5 180°; C2-O4-C5-C6 157°; C8-C9-O10-O11 -169°; C9-O10-O11-H24 -112°; O4 on C5 equatorial; O10 on C9 equatorial	0.015
5	C1-C2-O4-C5 -179°; C2-O4-C5-C6 82°; C8-C9-O10-O11 66°; C9-O10-O11-H24 -117°; O4 on C5 equatorial; O10 on C9 equatorial	0.037

## CC(=O)O[C@H]1CCC[C@H](OS(C)(=O)=O)C1

conformer	shape	ΔE (eV)
1	C1-C2-O4-C5 179°; C2-O4-C5-C6 81°; C8-C9-O10-S11 169°; C9-O10-S11-C12 -156°; O4 on C5 equatorial; O10 on C9 axial	0.000
2	C1-C2-O4-C5 -178°; C2-O4-C5-C6 82°; C8-C9-O10-S11 74°; C9-O10-S11-C12 157°; O4 on C5 axial; O10 on C9 equatorial	0.009
3	C1-C2-O4-C5 179°; C2-O4-C5-C6 82°; C8-C9-O10-S11 166°; C9-O10-S11-C12 -156°; O4 on C5 axial; O10 on C9 equatorial	0.011
4	C1-C2-O4-C5 -179°; C2-O4-C5-C6 160°; C8-C9-O10-S11 115°; C9-O10-S11-C12 81°; O4 on C5 axial; O10 on C9 equatorial	0.016
5	C1-C2-O4-C5 180°; C2-O4-C5-C6 82°; C8-C9-O10-S11 143°; C9-O10-S11-C12 -85°; O4 on C5 equatorial; O10 on C9 axial	0.022

## CC(=O)O[C@H]1CCC[C@@H](OS(C)(=O)=O)C1

conformer	shape	ΔE (eV)
1	C1-C2-O4-C5 -179°; C2-O4-C5-C6 81°; C8-C9-O10-S11 -133°; C9-O10-S11-C12 -173°; O4 on C5 equatorial; O10 on C9 equatorial	0.000
2	C1-C2-O4-C5 177°; C2-O4-C5-C6 82°; C8-C9-O10-S11 -167°; C9-O10-S11-C12 150°; O4 on C5 equatorial; O10 on C9 equatorial	0.007
3	C1-C2-O4-C5 179°; C2-O4-C5-C6 156°; C8-C9-O10-S11 -99°; C9-O10-S11-C12 177°; O4 on C5 equatorial; O10 on C9 equatorial	0.012
4	C1-C2-O4-C5 179°; C2-O4-C5-C6 154°; C8-C9-O10-S11 -167°; C9-O10-S11-C12 154°; O4 on C5 equatorial; O10 on C9 equatorial	0.031
5	C1-C2-O4-C5 -179°; C2-O4-C5-C6 81°; C8-C9-O10-S11 -68°; C9-O10-S11-C12 -152°; O4 on C5 axial; O10 on C9 axial	0.055